## Computed conformers (gas phase, atoms numbered as in the SMILES, hydrogens last, from a machine-learned potential, ±0.1 kcal/mol)

### COC(=N)CP(C)C

{"conformer": "1", "shape": "C1-O2-C3-N4 0°; O2-C3-C5-P6 90°; C3-C5-P6-C7 57°", "relative_energy_kcal_per_mol": 0.00}
{"conformer": "2", "shape": "C1-O2-C3-N4 -1°; O2-C3-C5-P6 151°; C3-C5-P6-C7 -76°", "relative_energy_kcal_per_mol": 0.86}
{"conformer": "3", "shape": "C1-O2-C3-N4 1°; O2-C3-C5-P6 81°; C3-C5-P6-C7 73°", "relative_energy_kcal_per_mol": 0.96}
{"conformer": "4", "shape": "C1-O2-C3-N4 2°; O2-C3-C5-P6 89°; C3-C5-P6-C7 80°", "relative_energy_kcal_per_mol": 2.85}
{"conformer": "5", "shape": "C1-O2-C3-N4 1°; O2-C3-C5-P6 67°; C3-C5-P6-C7 170°", "relative_energy_kcal_per_mol": 3.49}

### CS[C@H]1CC[C@@H](c2ccccc2)CC1

{"conformer": "1", "shape": "C1-S2-C3-C4 166°; C5-C6-C7-C8 61°; S2 on C3 axial; C7 on C6 equatorial", "relative_energy_kcal_per_mol": 0.00}
{"conformer": "2", "shape": "C1-S2-C3-C4 -91°; C5-C6-C7-C8 -121°; S2 on C3 axial; C7 on C6 equatorial", "relative_energy_kcal_per_mol": 4.33}
{"conformer": "3", "shape": "C1-S2-C3-C4 165°; C5-C6-C7-C8 -127°", "relative_energy_kcal_per_mol": 5.47}
{"conformer": "4", "shape": "C1-S2-C3-C4 166°; C5-C6-C7-C8 60°", "relative_energy_kcal_per_mol": 5.82}
{"conformer": "5", "shape": "C1-S2-C3-C4 -55°; C5-C6-C7-C8 68°", "relative_energy_kcal_per_mol": 6.16}